Bonds broken and formed, calculated (isolated molecules, 298.15 K, bond dissociation enthalpies in kJ/mol, from a machine-learned potential, ±2 kJ/mol)

CSC=C=CC(C)(C)C + O -> CC(C)(C)O + C=C=CSC
Broken: C-C in CSC=C=CC(C)(C)C 308, O-H in O 496
Formed: C-O in CC(C)(C)O 402, C-H in C=C=CSC 358
ΔH = 804 - 760 = 44 kJ/mol

CSC=C=CCCl + O -> CO + SC=C=CCCl
Broken: C-S in CSC=C=CCCl 293, O-H in O 496
Formed: C-O in CO 384, S-H in SC=C=CCCl 338
ΔH = 789 - 722 = 67 kJ/mol

CSC=C=CO + N -> NO + C=C=CSC
Broken: O-C in CSC=C=CO 341, N-H in N 449
Formed: O-N in NO 266, C-H in C=C=CSC 358
ΔH = 790 - 624 = 166 kJ/mol

ClCC=C=CC1CO1 + C -> CC=C=CCCl + C1CO1
Broken: C-C in ClCC=C=CC1CO1 359, C-H in C 438
Formed: C-C in CC=C=CCCl 334, C-H in C1CO1 435
ΔH = 797 - 769 = 28 kJ/mol

NCC=C=CC(F)(F)F + ClCl -> NCl + FC(F)(F)C=C=CCCl
Broken: N-C in NCC=C=CC(F)(F)F 307, Cl-Cl in ClCl 242
Formed: N-Cl in NCl 256, C-Cl in FC(F)(F)C=C=CCCl 295
ΔH = 549 - 551 = -2 kJ/mol

NCC=C=CCCl + O -> NCO + C=C=CCCl
Broken: C-C in NCC=C=CCCl 305, O-H in O 496
Formed: C-O in NCO 387, C-H in C=C=CCCl 377
ΔH = 801 - 764 = 37 kJ/mol